# Bond lengths and angles (calculated, gas phase, atoms numbered as in the SMILES, hydrogens last)

## O=C(O)C[C@H]1CC[C@@H](C(F)(F)F)CC1

bond: length (Å)
- O1=C2: 1.203
- C2-O3: 1.350
- C2-C4: 1.504
- C4-C5: 1.520
- C5-C6: 1.526
- C6-C7: 1.526
- C7-C8: 1.532
- C8-C9: 1.513
- C9-F10: 1.341
- C9-F11: 1.341
- C9-F12: 1.343
- C8-C13: 1.532
- C13-C14: 1.526
- C14-C5: 1.527
- O3-H15: 0.965
- C4-H16: 1.092
- C4-H17: 1.094
- C5-H18: 1.095
- C6-H19: 1.092
- C6-H20: 1.092
- C7-H21: 1.090
- C7-H22: 1.093
- C8-H23: 1.092
- C13-H24: 1.092
- C13-H25: 1.090
- C14-H26: 1.090
- C14-H27: 1.093

angle: value (degrees)
- O1-C2-O3: 122.4
- O1-C2-C4: 126.1
- O3-C2-C4: 111.6
- C2-C4-C5: 113.6
- C4-C5-C6: 110.3
- C4-C5-C14: 111.4
- C6-C5-C14: 110.2
- C5-C6-C7: 111.6
- C6-C7-C8: 113.6
- C7-C8-C9: 112.4
- C7-C8-C13: 111.4
- C9-C8-C13: 112.6
- C8-C9-F10: 111.2
- C8-C9-F11: 111.3

## CC(C)(C)[C@@H]1CCNC(=O)C1

bond: length (Å)
- C1-C2: 1.528
- C2-C3: 1.530
- C2-C4: 1.530
- C2-C5: 1.547
- C5-C6: 1.526
- C6-C7: 1.516
- C7-N8: 1.452
- N8-C9: 1.360
- C9=O10: 1.219
- C9-C11: 1.515
- C11-C5: 1.528
- C1-H12: 1.090
- C1-H13: 1.091
- C1-H14: 1.090
- C3-H15: 1.091
- C3-H16: 1.092
- C3-H17: 1.089
- C4-H18: 1.091
- C4-H19: 1.092
- C4-H20: 1.089
- C5-H21: 1.098
- C6-H22: 1.093
- C6-H23: 1.089
- C7-H24: 1.095
- C7-H25: 1.090
- N8-H26: 1.007
- C11-H27: 1.087
- C11-H28: 1.093

angle: value (degrees)
- C1-C2-C3: 108.8
- C1-C2-C4: 109.0
- C1-C2-C5: 112.1
- C3-C2-C4: 107.8
- C3-C2-C5: 109.3
- C4-C2-C5: 109.7
- C2-C5-C6: 114.3
- C2-C5-C11: 113.7
- C6-C5-C11: 107.6
- C5-C6-C7: 109.9
- C6-C7-N8: 110.7
- C7-N8-C9: 126.2
- N8-C9-O10: 121.5
- N8-C9-C11: 117.2

## C=CCC/C(=N\C)c1ccc(OC)cc1

bond: length (Å)
- C1=C2: 1.332
- C2-C3: 1.495
- C3-C4: 1.536
- C4-C5: 1.511
- C5=N6: 1.279
- N6-C7: 1.453
- C5-C8: 1.487
- C8:C9: 1.404
- C9:C10: 1.378
- C10:C11: 1.400
- C11-O12: 1.358
- O12-C13: 1.414
- C11:C14: 1.389
- C14:C15: 1.396
- C15:C8: 1.391
- C1-H16: 1.082
- C1-H17: 1.080
- C2-H18: 1.086
- C3-H19: 1.093
- C3-H20: 1.091
- C4-H21: 1.090
- C4-H22: 1.089
- C7-H23: 1.092
- C7-H24: 1.087
- C7-H25: 1.092
- C9-H26: 1.080
- C10-H27: 1.081
- C13-H28: 1.091
- C13-H29: 1.091
- C13-H30: 1.085
- C14-H31: 1.079
- C15-H32: 1.081

angle: value (degrees)
- C1-C2-C3: 124.5
- C2-C3-C4: 111.6
- C3-C4-C5: 111.6
- C4-C5-N6: 124.2
- C4-C5-C8: 118.2
- N6-C5-C8: 117.5
- C5-N6-C7: 119.3
- C5-C8-C9: 119.8
- C5-C8-C15: 122.4
- C9-C8-C15: 117.8
- C8-C9-C10: 121.2
- C9-C10-C11: 120.2
- C10-C11-O12: 115.8
- C10-C11-C14: 119.7

## C=C[C@@H](Br)S/C=C\c1ccc(Cl)cc1

bond: length (Å)
- C1=C2: 1.331
- C2-C3: 1.487
- C3-Br4: 1.975
- C3-S5: 1.795
- S5-C6: 1.747
- C6=C7: 1.343
- C7-C8: 1.462
- C8:C9: 1.401
- C9:C10: 1.386
- C10:C11: 1.389
- C11-Cl12: 1.730
- C11:C13: 1.388
- C13:C14: 1.389
- C14:C8: 1.399
- C1-H15: 1.080
- C1-H16: 1.082
- C2-H17: 1.083
- C3-H18: 1.086
- C6-H19: 1.082
- C7-H20: 1.084
- C9-H21: 1.082
- C10-H22: 1.080
- C13-H23: 1.080
- C14-H24: 1.080

angle: value (degrees)
- C1-C2-C3: 122.4
- C2-C3-Br4: 108.7
- C2-C3-S5: 109.1
- Br4-C3-S5: 112.3
- C3-S5-C6: 99.7
- S5-C6-C7: 127.0
- C6-C7-C8: 129.2
- C7-C8-C9: 118.3
- C7-C8-C14: 123.7
- C9-C8-C14: 118.0
- C8-C9-C10: 121.5
- C9-C10-C11: 119.0
- C10-C11-Cl12: 119.5
- C10-C11-C13: 120.9

## COc1ccc(-c2cnn[nH]2)cc1

bond: length (Å)
- C1-O2: 1.416
- O2-C3: 1.356
- C3:C4: 1.397
- C4:C5: 1.382
- C5:C6: 1.400
- C6-C7: 1.460
- C7:C8: 1.376
- C8:N9: 1.360
- N9:N10: 1.301
- N10:N11: 1.343
- C6:C12: 1.392
- C12:C13: 1.392
- C13:C3: 1.393
- N11:C7: 1.354
- C1-H14: 1.084
- C1-H15: 1.091
- C1-H16: 1.091
- C4-H17: 1.080
- C5-H18: 1.082
- C8-H19: 1.075
- N11-H20: 1.004
- C12-H21: 1.081
- C13-H22: 1.079

angle: value (degrees)
- C1-O2-C3: 117.1
- O2-C3-C4: 115.7
- O2-C3-C13: 124.5
- C4-C3-C13: 119.7
- C3-C4-C5: 120.1
- C4-C5-C6: 120.9
- C5-C6-C7: 121.4
- C5-C6-C12: 118.4
- C7-C6-C12: 120.2
- C6-C7-C8: 133.0
- C6-C7-N11: 124.2
- C8-C7-N11: 102.8
- C7-C8-N9: 109.2
- C8-N9-N10: 109.0